Computed positions (Å), relaxed molecules. Atoms in no particular order

atom x y z
C1 0.961 -0.494 -1.970
H2 -1.900 -1.618 1.311
C3 0.102 -0.910 1.379
C4 -0.911 2.880 1.731
C5 0.560 1.252 0.499
Si6 0.542 1.233 -1.408
H7 2.811 2.216 -1.610
C8 -0.483 -3.822 0.463
H9 -1.226 1.703 -3.070
H10 0.198 -1.206 -1.650
O11 -0.396 0.266 0.959
H12 -1.911 1.025 -1.591
H13 -1.425 2.719 -1.638
H14 -1.368 -3.838 2.427
O15 1.273 -1.194 1.360
H16 1.553 0.953 0.842
C17 -0.612 -3.275 1.877
H18 0.941 3.360 0.879
H19 0.332 -3.398 2.408
H20 -1.084 3.882 2.094
H21 0.289 -3.288 -0.089
H22 1.573 3.472 -1.706
H23 1.915 -0.823 -1.559
H24 -1.424 -3.722 -0.080
H25 -1.660 2.128 1.931
H26 1.888 2.437 -3.094
H27 -0.215 -4.878 0.473
C28 1.823 2.454 -2.005
C29 0.206 2.583 1.066
H30 1.020 -0.540 -3.059
C31 -1.164 1.718 -1.981
C32 -0.998 -1.804 1.895
H33 -1.211 -1.469 2.913

Bonds of each atom but hydrogen, with their lengths:
C1: Si6 1.864, H10 1.092, H23 1.090, H30 1.092
C3: O11 1.344, O15 1.205, C32 1.508
C4: H20 1.080, H25 1.080, C29 1.333
C5: Si6 1.907, O11 1.448, H16 1.092, C29 1.489
Si6: C1 1.864, C5 1.907, C28 1.868, C31 1.864
C8: C17 1.522, H21 1.089, H24 1.091, H27 1.090
O11: C3 1.344, C5 1.448
O15: C3 1.205
C17: C8 1.522, H14 1.091, H19 1.090, C32 1.521
C28: Si6 1.868, H7 1.090, H22 1.090, H26 1.091
C29: C4 1.333, C5 1.489, H18 1.086
C31: Si6 1.864, H9 1.091, H12 1.091, H13 1.090
C32: H2 1.091, C3 1.508, C17 1.521, H33 1.093

Double bonds: C3=O15, C4=C29

SMILES: C=C[C@@H](OC(=O)CCC)[Si](C)(C)C

Atoms in the order of the SMILES: C4, C29, C5, O11, C3, O15, C32, C17, C8, Si6, C28, C31, C1

atom x y z
C1 0.213 0.643 -2.564
O2 0.173 0.205 0.237
C3 0.611 -1.635 1.609
H4 0.303 1.117 -3.539
F5 3.475 -3.070 0.375
C6 -2.631 2.069 1.133
H7 -3.384 1.376 0.780
C8 -0.905 0.994 -0.307
C9 -0.176 -0.628 1.248
H10 -2.943 2.823 1.840
H11 -0.623 2.692 1.055
H12 -1.727 0.318 -0.566
C13 2.350 -3.051 1.057
H14 -1.093 -0.426 1.784
F15 1.544 -4.003 0.585
C16 -0.362 1.642 -1.567
F17 2.615 -3.365 2.329
C18 -1.375 1.997 0.697
H19 0.411 2.365 -1.302
O20 1.511 0.198 -2.230
H21 1.474 -0.142 -1.332
H22 -1.186 2.189 -2.030
O23 1.813 -1.822 0.940
H24 0.391 -2.285 2.439
H25 -0.477 -0.203 -2.674

Bonds of each atom but hydrogen, with their lengths:
C1: H4 1.088, C16 1.524, O20 1.412, H25 1.097
O2: C8 1.442, C9 1.356
C3: C9 1.328, O23 1.388, H24 1.077
F5: C13 1.316
C6: H7 1.083, H10 1.080, C18 1.331
C8: O2 1.442, H12 1.095, C16 1.517, C18 1.495
C9: O2 1.356, C3 1.328, H14 1.081
C13: F5 1.316, F15 1.334, F17 1.337, O23 1.346
F15: C13 1.334
C16: C1 1.524, C8 1.517, H19 1.091, H22 1.092
F17: C13 1.337
C18: C6 1.331, C8 1.495, H11 1.085
O20: C1 1.412, H21 0.961
O23: C3 1.388, C13 1.346

Double bonds: C3=C9, C6=C18

SMILES: C=C[C@@H](CCO)O/C=C\OC(F)(F)F

Atoms in the order of the SMILES: C6, C18, C8, C16, C1, O20, O2, C9, C3, O23, C13, F17, F15, F5